Computed positions (Å) and forces (meV/Å, ±9), distorted molecules. Atoms in the order of the SMILES, hydrogens last

Cc1ccc(C[C@H](Br)c2ccc(Cl)cc2)cc1:

Energy above the relaxed shape: 557 meV

{"atoms": ["C", "C", "C", "C", "C", "C", "C", "Br", "C", "C", "C", "C", "Cl", "C", "C", "C", "C", "H", "H", "H", "H", "H", "H", "H", "H", "H", "H", "H", "H", "H", "H"],
 "positions": [[-3.183, 2.277, -1.884], [-1.773, 1.745, -1.592], [-1.598, 0.358, -1.55], [-0.347, -0.188, -1.316], [0.772, 0.669, -1.122], [2.163, 0.09, -0.867], [2.376, -0.02, 0.682], [4.192, -0.594, 1.015], [1.394, -0.994, 1.314], [0.412, -0.486, 2.171], [-0.558, -1.352, 2.77], [-0.521, -2.657, 2.444], [-1.672, -3.735, 3.137], [0.482, -3.186, 1.566], [1.39, -2.361, 1.015], [0.582, 2.036, -1.185], [-0.721, 2.58, -1.349], [-3.889, 1.746, -1.322], [-3.425, 2.282, -2.943], [-3.199, 3.377, -1.574], [-2.395, -0.299, -1.639], [-0.204, -1.268, -1.278], [2.913, 0.75, -1.32], [2.271, -0.922, -1.306], [2.259, 0.965, 1.114], [0.42, 0.608, 2.407], [-1.255, -0.925, 3.391], [0.458, -4.248, 1.352], [2.142, -2.709, 0.378], [1.426, 2.731, -1.039], [-0.829, 3.665, -1.444]],
 "forces": [[2013.0, 2511.0, 80.0], [-1962.0, -309.0, -279.0], [1856.0, 632.0, 435.0], [717.0, 531.0, 156.0], [102.0, -1011.0, -435.0], [-471.0, -75.0, 442.0], [-737.0, -593.0, -1060.0], [376.0, -10.0, 122.0], [-459.0, 1189.0, 495.0], [141.0, 136.0, 258.0], [2341.0, 1580.0, -1777.0], [885.0, -1599.0, -803.0], [-153.0, -232.0, 42.0], [-2030.0, -774.0, 1170.0], [331.0, 1473.0, 212.0], [-427.0, 930.0, 501.0], [1677.0, 363.0, -569.0], [-1145.0, -704.0, 631.0], [3.0, -323.0, -70.0], [-195.0, -1431.0, -285.0], [-1533.0, -910.0, -365.0], [-84.0, 287.0, 17.0], [-55.0, -231.0, 275.0], [-88.0, 566.0, 174.0], [100.0, 81.0, 198.0], [-148.0, -1167.0, -192.0], [-1577.0, 590.0, 1382.0], [66.0, 123.0, 17.0], [952.0, -728.0, -866.0], [-424.0, -491.0, -130.0], [-72.0, -408.0, 224.0]]}

C#CC1=C[C@H]2CC[C@@H]1C2:

Energy above the relaxed shape: 254 meV

{"atoms": ["C", "C", "C", "C", "C", "C", "C", "C", "C", "H", "H", "H", "H", "H", "H", "H", "H", "H", "H"],
 "positions": [[-3.474, 0.087, 1.121], [-2.366, 0.229, 0.591], [-1.099, 0.219, -0.025], [-0.423, 1.328, -0.505], [0.91, 0.825, -0.891], [1.681, 0.47, 0.421], [0.899, -0.779, 0.913], [-0.207, -0.962, -0.153], [0.59, -0.572, -1.43], [-4.424, 0.065, 1.588], [-0.725, 2.319, -0.395], [1.514, 1.447, -1.529], [1.706, 1.237, 1.16], [2.74, 0.187, 0.222], [1.522, -1.659, 0.993], [0.432, -0.603, 1.927], [-0.701, -1.949, -0.158], [1.465, -1.235, -1.574], [-0.014, -0.538, -2.319]],
 "forces": [[2214.0, 434.0, -1034.0], [-2352.0, -609.0, 1187.0], [49.0, 2081.0, -653.0], [-757.0, -2828.0, 885.0], [1615.0, 72.0, -247.0], [454.0, -1333.0, -411.0], [-781.0, 481.0, 1475.0], [393.0, -1027.0, -601.0], [223.0, -476.0, 786.0], [-104.0, -37.0, 42.0], [-430.0, 1408.0, 36.0], [11.0, 333.0, -338.0], [-165.0, 725.0, 341.0], [-686.0, 246.0, -133.0], [168.0, -188.0, -74.0], [523.0, -252.0, -1015.0], [216.0, 544.0, 79.0], [-306.0, 471.0, 28.0], [-287.0, -43.0, -354.0]]}

C#C/C(O)=C\C(=O)COC(F)(F)F:

Energy above the relaxed shape: 1676 meV

{"atoms": ["C", "C", "C", "O", "C", "C", "O", "C", "O", "C", "F", "F", "F", "H", "H", "H", "H", "H"],
 "positions": [[0.243, 0.615, 4.066], [-0.224, 0.323, 3.158], [-1.063, -0.144, 1.917], [-2.327, -0.539, 2.203], [-0.653, -0.181, 0.633], [0.684, 0.235, 0.222], [1.557, 0.623, 0.974], [1.023, 0.216, -1.259], [-0.018, -0.416, -2.012], [0.157, -0.395, -3.34], [1.285, -1.005, -3.716], [0.213, 0.849, -3.827], [-0.862, -1.017, -3.902], [0.762, 0.92, 4.942], [-2.469, -0.451, 3.151], [-1.353, -0.525, -0.111], [1.962, -0.318, -1.388], [1.147, 1.249, -1.586]],
 "forces": [[9925.0, 6148.0, 18906.0], [-11758.0, -7178.0, -21694.0], [1440.0, 826.0, 2241.0], [400.0, 162.0, 218.0], [77.0, 87.0, 405.0], [66.0, 29.0, 49.0], [-20.0, -9.0, -27.0], [30.0, 21.0, -18.0], [-17.0, -2.0, 7.0], [7.0, -1.0, -11.0], [-6.0, 2.0, 0.0], [-1.0, -7.0, 1.0], [4.0, 2.0, 7.0], [-104.0, -45.0, -53.0], [-17.0, -16.0, -58.0], [-19.0, -6.0, 23.0], [-11.0, -1.0, 3.0], [5.0, -11.0, 3.0]]}

CS(=O)(=O)OCC[SiH3]:

Energy above the relaxed shape: 1473 meV

{"atoms": ["C", "S", "O", "O", "O", "C", "C", "Si", "H", "H", "H", "H", "H", "H", "H", "H", "H", "H"],
 "positions": [[2.621, 0.338, -2.013], [0.96, 0.82, -1.728], [0.121, 0.306, -2.759], [0.896, 2.489, -1.357], [0.729, -0.017, -0.404], [-0.599, 0.12, 0.176], [-0.642, -0.733, 1.417], [-2.302, -0.664, 2.292], [3.224, 0.653, -1.168], [2.932, 0.852, -2.919], [2.655, -0.737, -2.15], [-0.76, 1.175, 0.399], [-1.325, -0.205, -0.568], [-0.429, -1.771, 1.156], [0.135, -0.408, 2.112], [-2.255, -1.524, 3.488], [-2.604, 0.723, 2.699], [-3.368, -1.137, 1.388]],
 "forces": [[215.0, 318.0, 3.0], [-334.0, 6359.0, 1707.0], [-93.0, 244.0, -145.0], [319.0, -7275.0, -1551.0], [174.0, 330.0, -135.0], [-221.0, 73.0, 150.0], [64.0, -11.0, -19.0], [-34.0, 17.0, 19.0], [-15.0, 28.0, 3.0], [-17.0, 9.0, 31.0], [-129.0, -55.0, 16.0], [53.0, -3.0, -44.0], [12.0, -5.0, -11.0], [2.0, -17.0, 7.0], [-17.0, -1.0, -10.0], [8.0, -3.0, -9.0], [9.0, -5.0, -6.0], [3.0, -3.0, -3.0]]}

NC[C@H](C=O)/C=C\Oc1ccccc1:

Energy above the relaxed shape: 10246 meV

{"atoms": ["N", "C", "C", "C", "O", "C", "C", "O", "C", "C", "C", "C", "C", "C", "H", "H", "H", "H", "H", "H", "H", "H", "H", "H", "H", "H", "H"],
 "positions": [[-2.859, -2.505, -2.352], [-1.463, -2.548, -1.835], [-1.088, -1.762, -0.767], [-1.956, -2.309, 0.602], [-2.744, -3.082, 0.541], [-1.3, -0.158, -0.783], [-0.755, 0.555, -0.198], [0.045, 0.42, 0.843], [1.116, 1.285, 1.045], [1.556, 2.029, -0.112], [2.76, 3.015, 0.094], [3.34, 3.042, 1.545], [2.833, 2.3, 2.565], [1.662, 1.394, 2.158], [-2.847, -2.78, -3.389], [-3.39, -2.9, -1.789], [-0.726, -2.201, -2.624], [-1.136, -3.66, -1.656], [-0.117, -1.843, -0.337], [-1.962, -1.578, 1.408], [-2.186, -0.14, -1.571], [-0.967, 1.754, -0.322], [1.397, 2.022, -1.119], [3.173, 3.611, -0.685], [4.008, 3.875, 1.559], [3.185, 2.243, 3.419], [1.164, 0.627, 3.027]],
 "forces": [[7923.0, 5287.0, -7721.0], [1011.0, -3889.0, -5354.0], [-1095.0, 3323.0, 8035.0], [6663.0, 9409.0, -2077.0], [-7198.0, -8464.0, -598.0], [-17902.0, -24928.0, -19536.0], [13091.0, 25878.0, 14954.0], [2180.0, -1571.0, 2597.0], [-3377.0, 371.0, -9499.0], [5850.0, 4035.0, 3316.0], [-3426.0, -4558.0, 4691.0], [-1696.0, 1154.0, -4533.0], [-5807.0, -1735.0, -10060.0], [3853.0, -591.0, 11237.0], [-529.0, 253.0, 2766.0], [-6400.0, -4970.0, 5730.0], [-1204.0, -660.0, -41.0], [-527.0, 1827.0, -47.0], [1272.0, -700.0, -567.0], [846.0, 340.0, 978.0], [2035.0, 1292.0, 1672.0], [319.0, -2495.0, 30.0], [-1607.0, -856.0, -2284.0], [134.0, 238.0, -424.0], [923.0, -39.0, 991.0], [3090.0, -328.0, 8048.0], [1580.0, 2376.0, -2305.0]]}

C=C[C@H](OC/C=C\[S@@](C)=O)c1ccco1:

Energy above the relaxed shape: 1798 meV

{"atoms": ["C", "C", "C", "O", "C", "C", "C", "S", "C", "O", "C", "C", "C", "C", "O", "H", "H", "H", "H", "H", "H", "H", "H", "H", "H", "H", "H", "H", "H"],
 "positions": [[2.437, -0.239, -3.279], [1.222, -0.535, -2.89], [0.683, -0.229, -1.572], [1.684, 0.52, -0.826], [1.177, 0.997, 0.367], [0.165, 2.09, 0.268], [-1.027, 2.173, 0.765], [-1.674, 0.831, 1.963], [-1.995, 1.944, 3.314], [-2.94, 0.373, 1.333], [0.272, -1.462, -0.831], [-0.957, -1.747, -0.228], [-0.781, -3.022, 0.347], [0.619, -3.357, 0.121], [1.191, -2.343, -0.558], [2.742, -0.465, -4.279], [3.208, 0.395, -2.73], [0.543, -1.095, -3.518], [-0.187, 0.379, -1.712], [2.133, 1.602, 0.928], [0.867, 0.149, 1.082], [0.374, 2.904, -0.456], [-1.726, 2.918, 0.657], [-2.722, 2.71, 2.909], [-1.111, 2.317, 3.66], [-2.465, 1.356, 4.052], [-1.782, -1.217, -0.213], [-1.441, -3.706, 0.863], [1.286, -4.229, 0.398]],
 "forces": [[2261.0, 1593.0, -236.0], [-109.0, -473.0, -119.0], [709.0, -15.0, 1316.0], [-689.0, -223.0, -816.0], [2520.0, 1084.0, 3675.0], [1154.0, 532.0, -2549.0], [-985.0, -3086.0, 3285.0], [1108.0, 415.0, -1879.0], [-3185.0, 304.0, -2293.0], [-124.0, 266.0, 503.0], [-2553.0, 2316.0, 493.0], [4871.0, -2849.0, -857.0], [3651.0, -1671.0, -11.0], [-2336.0, -605.0, 1178.0], [1136.0, -1550.0, -101.0], [87.0, -326.0, -420.0], [-1487.0, -1136.0, -343.0], [42.0, -36.0, -204.0], [-781.0, 455.0, 158.0], [-2235.0, -1905.0, -1421.0], [281.0, 1273.0, -1042.0], [415.0, -569.0, 392.0], [-1337.0, 1689.0, -464.0], [887.0, -573.0, 752.0], [2307.0, 1201.0, 769.0], [-627.0, -577.0, 913.0], [-3744.0, 2631.0, -158.0], [-116.0, 419.0, -71.0], [-1120.0, 1415.0, -446.0]]}

CN(C)[C@H]1O[C@@H]1Cl:

Energy above the relaxed shape: 5750 meV

{"atoms": ["C", "N", "C", "C", "O", "C", "Cl", "H", "H", "H", "H", "H", "H", "H", "H"],
 "positions": [[-0.169, -1.187, -1.227], [0.316, 0.059, -0.41], [-0.23, 1.36, -0.907], [-0.256, -0.137, 1.019], [0.732, -1.259, 1.578], [0.604, 0.096, 1.972], [-0.133, 0.507, 3.636], [-1.245, -1.2, -1.41], [0.275, -2.034, -1.036], [0.291, -0.958, -2.448], [0.153, 1.276, -1.768], [-1.056, 1.176, -1.201], [0.144, 2.031, -0.422], [-1.196, -0.444, 0.986], [1.672, 0.542, 1.879]],
 "forces": [[-176.0, 7842.0, -4904.0], [-1599.0, -1952.0, 2413.0], [4669.0, -8002.0, 1663.0], [2894.0, -2458.0, -8815.0], [-2366.0, 1831.0, 684.0], [6685.0, 996.0, 6380.0], [644.0, -413.0, -1021.0], [-43.0, -261.0, 477.0], [2107.0, -4243.0, 1942.0], [-1305.0, -452.0, 3434.0], [3898.0, 762.0, -6801.0], [-11792.0, -674.0, -1896.0], [2981.0, 7777.0, 5453.0], [-4121.0, -850.0, 888.0], [-2478.0, 100.0, 104.0]]}

CN(/C=C/C(=O)O)CC(C)(C)C:

Energy above the relaxed shape: 4926 meV

{"atoms": ["C", "N", "C", "C", "C", "O", "O", "C", "C", "C", "C", "C", "H", "H", "H", "H", "H", "H", "H", "H", "H", "H", "H", "H", "H", "H", "H", "H", "H"],
 "positions": [[-0.614, 2.156, 0.604], [-0.131, 0.968, -0.343], [1.128, 1.024, -0.623], [1.943, 1.857, -0.345], [3.535, 1.77, -1.028], [3.816, 0.852, -1.763], [4.343, 2.609, -0.587], [-1.076, -0.016, -0.637], [-1.092, -1.232, 0.172], [0.127, -2.006, 0.232], [-2.183, -2.199, -0.429], [-1.597, -0.893, 1.557], [-0.148, 1.852, 1.505], [-0.364, 3.012, 0.186], [-1.784, 1.979, 0.803], [1.373, 0.25, -1.396], [1.939, 2.753, 0.467], [5.257, 2.585, -0.872], [-2.111, 0.427, -0.982], [-0.675, -0.27, -1.652], [0.662, -2.353, -0.645], [0.928, -1.468, 0.612], [-0.004, -2.957, 0.831], [-2.353, -3.222, 0.006], [-3.236, -1.792, -0.643], [-1.85, -2.572, -1.493], [-2.611, -0.363, 1.43], [-0.971, -0.226, 1.954], [-1.787, -1.741, 2.183]],
 "forces": [[-3435.0, -7407.0, 488.0], [-4751.0, 4481.0, 4391.0], [-4829.0, -8749.0, -5584.0], [12670.0, 10862.0, 3876.0], [-5630.0, -4425.0, -337.0], [-24.0, 211.0, -310.0], [1811.0, 4257.0, 2531.0], [-207.0, 536.0, -5139.0], [-4426.0, -2328.0, 395.0], [1816.0, -2826.0, 416.0], [-837.0, -1265.0, -3180.0], [-3800.0, -633.0, -1783.0], [603.0, 821.0, 1200.0], [1075.0, 3990.0, -1601.0], [2643.0, 719.0, -807.0], [379.0, 481.0, 636.0], [-411.0, -2351.0, -2144.0], [-38.0, -689.0, -556.0], [1749.0, -725.0, 1475.0], [-623.0, -833.0, 243.0], [-943.0, -40.0, -1130.0], [1385.0, 1229.0, 1681.0], [66.0, 1203.0, -347.0], [473.0, 1263.0, 595.0], [1579.0, -69.0, 683.0], [-323.0, 1046.0, 1577.0], [1341.0, -706.0, 249.0], [2442.0, 2431.0, 2148.0], [244.0, -491.0, 331.0]]}